Computed bond dissociation enthalpy by substituent (isolated molecules, 298.15 K, from a machine-learned potential, ±2 kJ/mol)

| substituent | molecule | product | bond dissociation enthalpy (kJ/mol) |
| --- | --- | --- | --- |
| carbamoyl | CSc1ccc(C(N)=O)cc1 | CSc1c[c]c(C(N)=O)cc1 + [H] | 463.3 |
| cyclopropyl | CSc1ccc(C2CC2)cc1 | CSc1c[c]c(C2CC2)cc1 + [H] | 467.9 |
| methyl | CSc1ccc(C)cc1 | CSc1c[c]c(C)cc1 + [H] | 469.9 |
| hydroxymethyl | CSc1ccc(CO)cc1 | CSc1c[c]c(CO)cc1 + [H] | 471.1 |
| vinyl | C=Cc1ccc(SC)cc1 | C=Cc1[c]cc(SC)cc1 + [H] | 471.6 |
| bromo | CSc1ccc(Br)cc1 | CSc1c[c]c(Br)cc1 + [H] | 472.1 |
| acetoxy | CSc1ccc(OC(C)=O)cc1 | CSc1c[c]c(OC(C)=O)cc1 + [H] | 472.2 |
| trifluoromethyl | CSc1ccc(C(F)(F)F)cc1 | CSc1c[c]c(C(F)(F)F)cc1 + [H] | 476.8 |